Computed enthalpies of isomers (gas phase, 298.15 K):

**C7H9N3O2S2 (±0.03 eV)**

isomer	ΔH relative to the lowest isomer listed (eV)
CS(=O)(=O)NC(=S)Nc1ccncc1	0.000
NS(=O)(=O)c1cnc2c(n1)CSCC2	0.174
NS(=O)(=O)c1cncc(N[C@H]2CS2)c1	0.866

**C13H16O (±0.01 eV)**

isomer	ΔH relative to the lowest isomer listed (eV)
Cc1ccc([C@H]2CC[C@H](C)C2=O)cc1	0.000
Cc1ccc([C@H]2CC[C@@H](C)C2=O)cc1	0.016

**C11H13ClSi (±0.02 eV)**

isomer	ΔH relative to the lowest isomer listed (eV)
[SiH3]/C=C(\c1ccc(Cl)cc1)C1CC1	0.000
[SiH3]/C=C/[C@H]1C[C@H]1c1ccc(Cl)cc1	0.006